## Proton affinities (calculated, gas phase, 298.15 K, machine-learned potential, ±0.03 eV)

### CCNS(=O)(=O)c1cccc(C#N)c1

ion formed: atom; proton affinity (eV)
CCNS(=O)(=[OH+])c1cccc(C#N)c1: O; 8.327
CCNS(=O)(=O)c1cccc(C#[NH+])c1: N; 8.278

### CC(=O)Oc1cccc(C(=O)OCF)c1

CC(=O)Oc1cccc(C(=[OH+])OCF)c1: O; 8.587
CC(=[OH+])Oc1cccc(C(=O)OCF)c1: O; 8.540